Calculated proton affinities (gas phase, 298.15 K, ±2 kJ/mol)

O=[N+]([O-])c1ccc(-c2ncccn2)cc1

ion formed	atom	proton affinity (kJ/mol)
O=[N+]([O-])c1ccc(-c2nccc[nH+]2)cc1	N	882.1

NC(=O)CC(=O)Cl

ion formed	atom	proton affinity (kJ/mol)
NC(=[OH+])CC(=O)Cl	O	853.9

NCCC=NCN

ion formed	atom	proton affinity (kJ/mol)
NCCC=[NH+]CN	N	993.7
NCN=CCC[NH3+]	N	969.9
NCCC=NC[NH3+]	N	955.3

CCC1CCC(C(F)(F)F)C(CN)C1

ion formed	atom	proton affinity (kJ/mol)
CCC1CCC(C(F)(F)F)C(C[NH3+])C1	N	925.1

COCC=CC(=O)CC(F)(F)F

ion formed	atom	proton affinity (kJ/mol)
COCC=CC(=[OH+])CC(F)(F)F	O	839.7

NC(=O)c1cnccn1

ion formed	atom	proton affinity (kJ/mol)
NC(=O)c1cncc[nH+]1	N	875.2
NC(=O)c1c[nH+]ccn1	N	873.6
NC(=[OH+])c1cnccn1	O	869.4

O=CC(Oc1nc2[nH]cnc2cc1C(F)F)c1cnnnc1

ion formed	atom	proton affinity (kJ/mol)
O=CC(Oc1nc2[nH]cnc2cc1C(F)F)c1cn[nH+]nc1	N	916.1
O=CC(Oc1nc2[nH]c[nH+]c2cc1C(F)F)c1cnnnc1	N	904.0
O=CC(Oc1nc2[nH]cnc2cc1C(F)F)c1cnn[nH+]c1	N	903.7
O=CC(Oc1[nH+]c2[nH]cnc2cc1C(F)F)c1cnnnc1	N	866.3
O=CC([OH+]c1nc2[nH]cnc2cc1C(F)F)c1cnnnc1	O	762.9